**Computed deprotonation enthalpies of C#Cc1ncc(C#N)cn1 (gas phase, 298.15 K, ±0.5 kcal/mol)**

ion formed: atom, deprotonation enthalpy (kcal/mol)
[C-]#Cc1ncc(C#N)cn1: C, 355.3